## Electron affinities of radicals (computed, gas phase, 298.15 K, ±3 kJ/mol)

radical	anion	electron affinity (kJ/mol)
C#Cc1c[nH]c([NH])c1	C#Cc1c[nH]c([NH-])c1	125
C#Cc1cc(C(C)(CCOC(F)(F)F)C[N]O)cnn1	C#Cc1cc(C(C)(CCOC(F)(F)F)C[N-]O)cnn1	131
C#Cc1cc(C(C)(CCOC(F)(F)F)CN[O])cnn1	C#Cc1cc(C(C)(CCOC(F)(F)F)CN[O-])cnn1	146
C#Cc1cc(Br)cc(O[C](C)C(N)=O)c1	C#Cc1cc(Br)cc(O[C-](C)C(N)=O)c1	171
C#CC1=C[N]C(N)=C1	C#Cc1c[n-]c(N)c1	185
C#Cc1c(S(C)(=O)=O)coc1NC(=O)[CH]C(C)(C)C	C#Cc1c(S(C)(=O)=O)coc1NC(=O)[CH-]C(C)(C)C	239
[C]#Cc1c[nH]c(N)c1	[C-]#Cc1c[nH]c(N)c1	246
C#CC1=C[N]C(CC)=C1B(O)OC	C#Cc1c[n-]c(CC)c1B(O)OC	262
[C]#Cc1c[nH]c(CC)c1B(O)OC	[C-]#Cc1c[nH]c(CC)c1B(O)OC	289
C#Cc1c[nH]c(CC)c1B([O])OC	C#Cc1c[nH]c(CC)c1B([O-])OC	294
C#Cc1cc(C(=O)OC)c2ncnnc2c1[N]C	C#Cc1cc(C(=O)OC)c2ncnnc2c1[N-]C	294
C#Cc1c(S(C)(=O)=O)coc1[N]C(=O)CC(C)(C)C	C#Cc1c(S(C)(=O)=O)coc1[N-]C(=O)CC(C)(C)C	302
C#Cc1c(Oc2nnn[nH]2)ccc2c1=C(C)[N]N=2	C#Cc1c(Oc2nnn[nH]2)ccc2n[n-]c(C)c12	329
C#Cc1cc(Br)cc(OC(C)C([NH])=O)c1	C#Cc1cc(Br)cc(OC(C)C([NH-])=O)c1	331
[C]#Cc1cc(C(=O)OC)c2ncnnc2c1NC	[C-]#Cc1cc(C(=O)OC)c2ncnnc2c1NC	337
C#Cc1cc(Br)c([O])c2nnc(C=O)c(Br)c12	C#Cc1cc(Br)c([O-])c2nnc(C=O)c(Br)c12	344
[C]#Cc1cc(Br)cc(OC(C)C(N)=O)c1	[C-]#Cc1cc(Br)cc(OC(C)C(N)=O)c1	346
[C]#Cc1c(S(C)(=O)=O)coc1NC(=O)CC(C)(C)C	[C-]#Cc1c(S(C)(=O)=O)coc1NC(=O)CC(C)(C)C	351
[C]#Cc1cc(C(C)(CCOC(F)(F)F)CNO)cnn1	[C-]#Cc1cc(C(C)(CCOC(F)(F)F)CNO)cnn1	365
[C]#Cc1cc(Br)c(O)c2nnc(C=O)c(Br)c12	[C-]#Cc1cc(Br)c(O)c2nnc(C=O)c(Br)c12	367
C#Cc1c(OC2=NN=N[N]2)ccc2n[nH]c(C)c12	C#Cc1c(Oc2nnn[n-]2)ccc2n[nH]c(C)c12	375
[C]#Cc1c(Oc2nnn[nH]2)ccc2n[nH]c(C)c12	[C-]#Cc1c(Oc2nnn[nH]2)ccc2n[nH]c(C)c12	390